Computed geometry and vibrations (gas phase, Å, at the energy minimum)

CN(C)CC(=O)[C@H](O)C1CC1, C8H15NO2:

26
CN(C)CC(=O)[C@H](O)C1CC1 C8H15NO2
H 1.245 1.640 1.687
H 2.472 0.135 -0.481
C -2.755 -1.632 0.104
C 1.373 0.150 -0.473
C 0.902 -0.765 0.634
H 2.507 2.309 0.636
H 0.587 3.220 -1.493
H 0.970 3.173 0.857
H 1.027 -0.298 -1.409
H -0.733 0.340 1.457
H -2.978 -1.956 1.108
H -1.124 -3.116 -0.042
O -0.762 -1.598 2.123
C -1.448 -0.929 -0.102
H 0.542 1.716 -2.419
H -1.697 -2.495 -1.662
O 1.632 -1.609 1.111
H -1.427 -0.138 -0.838
C -1.624 -2.335 -0.597
C 1.420 2.187 0.761
H 2.095 2.348 -1.831
C -0.545 -0.673 1.091
C 1.027 2.230 -1.591
H -3.596 -1.305 -0.487
H 0.070 -2.083 2.216
N 0.818 1.485 -0.361

Vibrational wavenumbers, cm⁻¹: 49, 63, 83, 93, 138, 179, 244, 258, 265, 317, 352, 368, 394, 404, 478, 515, 537, 594, 696, 781, 796, 835, 861, 899, 934, 994, 1018, 1053, 1064, 1072, 1076, 1088, 1123, 1147, 1156, 1186, 1196, 1207, 1219, 1229, 1289, 1307, 1314, 1344, 1384, 1389, 1443, 1447, 1463, 1466, 1485, 1492, 1506, 1507, 1513, 1520, 1764, 2952, 2958, 2970, 3041, 3060, 3077, 3080, 3125, 3128, 3145, 3154, 3178, 3235, 3253, 3703
Zero-point energy: 6.178 eV
Entropy at 298.15 K (vibrations below 60 cm^-1 counted as 60): 453.5 J/(mol K)
Rotational constants (GHz): 1.641, 0.730, 0.621

CN(C)CC(=O)[C@H](O)CC#N, C7H12N2O2:

23
CN(C)CC(=O)[C@H](O)CC#N C7H12N2O2
C -1.347 0.273 -0.348
H 0.913 1.520 -0.777
H -1.991 2.247 1.352
H 1.042 2.315 0.785
C 2.433 -0.971 -0.562
H -1.832 0.995 -1.014
H 1.955 -2.998 -0.508
C -1.302 1.478 1.727
C 0.340 1.937 0.046
C 1.566 -2.082 -0.948
N 3.082 -0.068 -0.245
N -0.495 0.906 0.657
H -0.444 -2.747 -0.747
H -0.646 1.934 2.465
O 0.059 -1.772 0.946
C 0.131 -1.865 -0.450
H 1.569 -2.175 -2.032
C -0.523 -0.687 -1.182
H 0.148 -0.825 1.164
H -0.270 2.769 -0.331
O -0.395 -0.567 -2.379
H -1.880 0.694 2.211
H -2.113 -0.310 0.169

Vibrational wavenumbers, cm⁻¹: 39, 76, 84, 112, 138, 174, 244, 252, 266, 338, 352, 370, 382, 400, 441, 456, 540, 604, 702, 707, 793, 873, 879, 941, 994, 1033, 1060, 1069, 1127, 1145, 1151, 1204, 1233, 1248, 1296, 1299, 1307, 1331, 1373, 1382, 1449, 1463, 1470, 1484, 1491, 1502, 1505, 1514, 1520, 1777, 2298, 2975, 2978, 3003, 3037, 3082, 3082, 3089, 3107, 3134, 3138, 3153, 3512
Zero-point energy: 5.218 eV
Entropy at 298.15 K (vibrations below 60 cm^-1 counted as 60): 448.4 J/(mol K)
Rotational constants (GHz): 1.431, 0.890, 0.790

COC(=O)[C@H](O)C(=O)CC(C)(C)C, C9H16O4:

29
COC(=O)[C@H](O)C(=O)CC(C)(C)C C9H16O4
H 0.066 -0.973 2.941
O -2.613 -1.550 1.722
C 2.209 -0.262 -0.918
H -4.321 -0.946 0.706
H 0.730 0.701 -2.996
H -4.111 -2.699 0.860
H 2.400 -0.595 0.104
H 1.518 3.043 -0.187
H 3.071 2.294 -0.568
H 0.290 -1.896 0.403
H 0.595 2.376 -2.450
H 3.175 -0.088 -1.391
H -0.583 0.103 -1.067
H 2.179 1.699 -2.837
O 0.218 0.766 1.998
H -0.572 1.712 -0.319
C -3.988 -1.744 1.364
H 2.198 1.832 0.897
O -2.092 -1.756 -0.454
C -0.322 -1.355 1.128
C 1.376 1.018 -0.948
C 2.081 2.110 -0.149
C -0.028 0.146 0.985
C 1.208 1.475 -2.395
C -1.769 -1.592 0.696
O -0.048 -1.780 2.418
H -4.534 -1.727 2.299
C -0.042 0.760 -0.385
H 1.712 -1.070 -1.458

Vibrational wavenumbers, cm⁻¹: 32, 36, 56, 85, 107, 151, 166, 192, 219, 234, 264, 291, 300, 313, 332, 339, 378, 397, 425, 426, 455, 500, 576, 683, 699, 750, 809, 884, 889, 922, 946, 954, 958, 967, 1046, 1062, 1066, 1117, 1167, 1185, 1216, 1223, 1225, 1259, 1272, 1316, 1328, 1340, 1370, 1405, 1409, 1433, 1435, 1479, 1486, 1488, 1493, 1494, 1498, 1506, 1513, 1518, 1524, 1763, 1782, 3022, 3026, 3033, 3050, 3068, 3068, 3097, 3102, 3105, 3105, 3109, 3112, 3126, 3151, 3187, 3693
Zero-point energy: 6.708 eV
Entropy at 298.15 K (vibrations below 60 cm^-1 counted as 60): 508.8 J/(mol K)
Rotational constants (GHz): 1.405, 0.447, 0.402

COC(=O)[C@H](O)C(=O)CN, C5H9NO4:

19
COC(=O)[C@H](O)C(=O)CN C5H9NO4
O -1.462 -1.644 0.222
H -0.322 0.326 -1.955
H 3.242 0.119 2.286
O 1.374 0.348 1.566
C 0.630 0.888 0.610
H -1.384 1.478 0.469
N -1.401 -1.359 -2.579
C 2.780 0.604 1.435
C -0.857 0.571 0.771
O -1.225 0.207 2.058
H -1.338 -0.753 2.042
H -2.049 0.481 -1.838
O 1.058 1.530 -0.318
H 2.967 1.674 1.451
C -1.198 -0.549 -0.222
C -1.226 -0.227 -1.699
H -0.578 -1.946 -2.553
H -2.162 -1.936 -2.247
H 3.151 0.189 0.502

Vibrational wavenumbers, cm⁻¹: 35, 55, 73, 123, 155, 182, 202, 226, 229, 336, 347, 374, 429, 501, 520, 660, 717, 762, 846, 888, 925, 948, 1044, 1063, 1150, 1168, 1185, 1192, 1220, 1256, 1327, 1340, 1381, 1406, 1433, 1465, 1480, 1498, 1506, 1679, 1773, 1782, 3032, 3067, 3069, 3100, 3153, 3189, 3512, 3591, 3718
Zero-point energy: 4.111 eV
Entropy at 298.15 K (vibrations below 60 cm^-1 counted as 60): 440.4 J/(mol K)
Rotational constants (GHz): 2.028, 0.875, 0.731

COC(=O)[C@H](O)C(=O)COc1ccccc1, C11H12O5:

28
COC(=O)[C@H](O)C(=O)COc1ccccc1 C11H12O5
C 1.463 2.045 2.020
H -1.165 -4.138 2.480
O 0.114 -0.433 -0.975
C -0.865 0.151 -1.807
O -0.828 2.056 -3.227
C -1.840 -3.007 0.787
C -1.534 -2.022 -0.152
C -0.305 1.453 -2.322
C 0.612 2.137 -0.140
H 1.765 1.346 -1.765
O 1.223 3.289 -2.149
H 0.517 3.488 -2.781
C -0.919 -3.374 1.757
H -2.808 -3.485 0.749
H -1.768 0.396 -1.241
H -1.129 -0.493 -2.648
H 2.422 1.854 2.486
C 0.327 -2.750 1.789
O -0.481 2.403 0.292
H 1.604 -1.270 0.874
H 1.053 -3.029 2.539
H -2.260 -1.757 -0.905
C 0.923 2.027 -1.628
C -0.290 -1.405 -0.103
H 1.108 3.043 2.260
C 0.645 -1.768 0.865
O 1.694 1.930 0.608
H 0.724 1.313 2.335

Vibrational wavenumbers, cm⁻¹: 17, 36, 45, 71, 97, 114, 146, 164, 185, 194, 244, 255, 308, 327, 363, 396, 411, 419, 492, 509, 526, 592, 623, 666, 703, 730, 766, 802, 833, 838, 855, 904, 927, 980, 1000, 1015, 1022, 1045, 1045, 1096, 1110, 1132, 1172, 1185, 1186, 1195, 1220, 1242, 1263, 1278, 1303, 1331, 1358, 1382, 1391, 1445, 1480, 1481, 1493, 1497, 1506, 1534, 1641, 1652, 1787, 1796, 3031, 3065, 3067, 3089, 3150, 3183, 3186, 3193, 3202, 3212, 3218, 3705
Zero-point energy: 5.959 eV
Entropy at 298.15 K (vibrations below 60 cm^-1 counted as 60): 522.2 J/(mol K)
Rotational constants (GHz): 0.893, 0.355, 0.280

COC(=O)[C@H](O)C(=O)CS, C5H8O4S:

18
COC(=O)[C@H](O)C(=O)CS C5H8O4S
H 2.665 0.690 -0.871
S 1.335 1.917 0.631
C 0.496 -1.006 -0.760
O 1.746 -1.513 -0.392
O -0.154 0.674 -2.322
O -0.036 -1.393 1.532
C 0.628 0.352 -1.461
H -1.937 0.345 2.159
H -0.007 -1.661 -1.477
O -1.555 -0.349 0.244
H -3.320 0.218 1.034
H 0.261 2.608 0.230
C -0.388 -0.927 0.476
C -2.414 -0.256 1.391
H 1.669 -1.759 0.540
H 1.886 2.054 -1.728
C 1.747 1.253 -1.009
H -2.623 -1.247 1.784

Vibrational wavenumbers, cm⁻¹: 32, 58, 86, 110, 151, 160, 175, 257, 262, 316, 368, 413, 460, 480, 532, 610, 633, 734, 786, 822, 894, 931, 1015, 1029, 1154, 1158, 1186, 1221, 1240, 1244, 1280, 1315, 1347, 1429, 1455, 1482, 1498, 1507, 1776, 1789, 2697, 3046, 3070, 3100, 3155, 3172, 3190, 3707
Zero-point energy: 3.629 eV
Entropy at 298.15 K (vibrations below 60 cm^-1 counted as 60): 443.2 J/(mol K)
Rotational constants (GHz): 1.368, 0.900, 0.839